# Conformers (calculated, gas phase, atoms numbered as in the SMILES, hydrogens last, from a machine-learned potential, ±0.4 kJ/mol)

## CC(=O)[C@](N)(/C=N/O)c1cc(Oc2ccccc2)c[nH]1

| conformer | shape | energy above the lowest (kJ/mol) |
| --- | --- | --- |
| 1 | C1-C2-C4-N5 -159°; C2-C4-N5-H24 -38°; C2-C4-C6-N7 2°; C6-N7-O8-H27 -179°; C2-C4-C9-C10 91° | 0.0 |
| 2 | C1-C2-C4-N5 -164°; C2-C4-N5-H24 -29°; C2-C4-C6-N7 112°; C6-N7-O8-H27 -180°; C2-C4-C9-C10 86°; hydrogen bond N5-H···O3 2.11 Å | 2.3 |
| 3 | C1-C2-C4-N5 -165°; C2-C4-N5-H24 -27°; C2-C4-C6-N7 113°; C6-N7-O8-H27 180°; C2-C4-C9-C10 86°; hydrogen bond N5-H···O3 2.10 Å | 2.4 |
| 4 | C1-C2-C4-N5 -158°; C2-C4-N5-H24 -38°; C2-C4-C6-N7 1°; C6-N7-O8-H27 -179°; C2-C4-C9-C10 91° | 5.8 |
| 5 | C1-C2-C4-N5 169°; C2-C4-N5-H24 20°; C2-C4-C6-N7 -100°; C6-N7-O8-H27 178°; C2-C4-C9-C10 -71°; hydrogen bond N5-H···O3 2.08 Å; hydrogen bond N20-H···N7 2.04 Å | 7.2 |

## CSC1(O[C@H](C)S(=O)(=O)[C@H](N)C(C)=O)CSC1

| conformer | shape | energy above the lowest (kJ/mol) |
| --- | --- | --- |
| 1 | C1-S2-C3-O4 59°; S2-C3-O4-C5 67°; C3-O4-C5-C6 -104°; O4-C5-S7-O8 -171°; C5-S7-C10-N11 -65° | 0.0 |
| 2 | C1-S2-C3-O4 60°; S2-C3-O4-C5 63°; C3-O4-C5-C6 -113°; O4-C5-S7-O8 -67°; C5-S7-C10-N11 -162° | 4.0 |
| 3 | C1-S2-C3-O4 -66°; S2-C3-O4-C5 -69°; C3-O4-C5-C6 -127°; O4-C5-S7-O8 0°; C5-S7-C10-N11 -55° | 10.8 |
| 4 | C1-S2-C3-O4 58°; S2-C3-O4-C5 66°; C3-O4-C5-C6 -100°; O4-C5-S7-O8 -168°; C5-S7-C10-N11 -177° | 11.4 |
| 5 | C1-S2-C3-O4 76°; S2-C3-O4-C5 -165°; C3-O4-C5-C6 -110°; O4-C5-S7-O8 -47°; C5-S7-C10-N11 85° | 15.0 |

## CSC1(O[C@H](C)S(=O)(=O)[C@@H](N)C(C)=O)CSC1

| conformer | shape | energy above the lowest (kJ/mol) |
| --- | --- | --- |
| 1 | C1-S2-C3-O4 62°; S2-C3-O4-C5 63°; C3-O4-C5-C6 -117°; O4-C5-S7-O8 167°; C5-S7-C10-N11 114° | 0.0 |
| 2 | C1-S2-C3-O4 -65°; S2-C3-O4-C5 -73°; C3-O4-C5-C6 -130°; O4-C5-S7-O8 5°; C5-S7-C10-N11 172° | 1.0 |
| 3 | C1-S2-C3-O4 -60°; S2-C3-O4-C5 173°; C3-O4-C5-C6 -101°; O4-C5-S7-O8 59°; C5-S7-C10-N11 -61° | 1.0 |
| 4 | C1-S2-C3-O4 67°; S2-C3-O4-C5 20°; C3-O4-C5-C6 -161°; O4-C5-S7-O8 116°; C5-S7-C10-N11 172° | 6.4 |
| 5 | C1-S2-C3-O4 61°; S2-C3-O4-C5 63°; C3-O4-C5-C6 -116°; O4-C5-S7-O8 -62°; C5-S7-C10-N11 78° | 7.1 |